Calculated reaction enthalpies from bond strengths (gas phase, 298.15 K, bond dissociation enthalpies in kJ/mol, machine-learned potential, ±2 kJ/mol):

C=CC(C=O)CC + OO -> C=CC(CC)C(=O)O + O; broken C-H in C=CC(C=O)CC 373.4, O-O in OO 209.5; formed C-O in C=CC(CC)C(=O)O 455.7, H-O in O 496.4; ΔH 582.9 - 952.1 = -369.2 kJ/mol

NCC(Cl)Cl + BrBr -> NCBr + ClC(Cl)Br; broken C-C in NCC(Cl)Cl 343.6, Br-Br in BrBr 192.5; formed C-Br in NCBr 285.1, C-Br in ClC(Cl)Br 249.1; ΔH 536.1 - 534.2 = 1.9 kJ/mol

CN(C)c1nccc(Br)n1 + [H][H] -> CN(C)c1ncccn1 + Br; broken C-Br in CN(C)c1nccc(Br)n1 321.4, H-H in [H][H] 435.4; formed C-H in CN(C)c1ncccn1 441.6, Br-H in Br 364.7; ΔH 756.8 - 806.3 = -49.5 kJ/mol

C#CCC(N)OC + Cl -> C#CCC(N)(Cl)OC + [H][H]; broken C-H in C#CCC(N)OC 394.8, Cl-H in Cl 431.1; formed C-Cl in C#CCC(N)(Cl)OC 350.4, H-H in [H][H] 435.4; ΔH 825.9 - 785.8 = 40.1 kJ/mol

CCCNS(=O)(=O)c1cccc(F)c1 + Cl -> O=S(=O)(NCCCCl)c1cccc(F)c1 + [H][H]; broken C-H in CCCNS(=O)(=O)c1cccc(F)c1 422.7, Cl-H in Cl 431.1; formed C-Cl in O=S(=O)(NCCCCl)c1cccc(F)c1 354.2, H-H in [H][H] 435.4; ΔH 853.8 - 789.6 = 64.2 kJ/mol